## Tautomers (calculated, isolated molecules, 298.15 K, from a machine-learned potential, ±0.6 kcal/mol)

tautomer A,tautomer B,ΔH (A to B) (kcal/mol),ΔG (A to B) (kcal/mol),B at equilibrium (%)
C=C(O)Oc1ccnc(NC(C)=O)c1,CC(=O)Nc1cc(OC(C)=O)ccn1,-24.5,-25.1,>99
C=C(O)N=c1cc(OC(=C)O)cc[nH]1,CC(=O)Nc1cc(OC(C)=O)ccn1,-59.1,-60.2,>99
C=C(O)Nc1cc(OC(C)=O)ccn1,CC(=O)Nc1cc(OC(C)=O)ccn1,-21.7,-22.7,>99
C=C(O)Nc1cc(OC(=C)O)ccn1,CC(=O)Nc1cc(OC(C)=O)ccn1,-46.1,-47.5,>99
COC(=O)c1cnc(C(=N)O)cn1,COC(=O)c1cnc(C(N)=O)cn1,-11.9,-12.4,>99
S=C=Cc1c(Cl)ncn1CCn1cnnn1,SC#Cc1c(Cl)ncn1CCn1cnnn1,8.6,8.7,<1
C=C(O)N=c1nccc(C=O)[nH]1,CC(=O)Nc1nccc(C=O)n1,-36.3,-36.6,>99
CC(O)=Nc1nccc(C=O)n1,CC(=O)Nc1nccc(C=O)n1,-7.5,-7.7,>99
CC(=O)N=c1nccc(C=O)[nH]1,CC(=O)Nc1nccc(C=O)n1,-13.0,-13.0,>99
C=C(O)Nc1nccc(C=O)n1,CC(=O)Nc1nccc(C=O)n1,-17.5,-17.9,>99
C=COC(C)C=CC(=N)O,C=COC(C)C=CC(N)=O,-11.0,-12.3,>99
CC(=O)OCC=CC(O)=CS,CC(=O)OCC=CC(=O)CS,-4.0,-4.3,>99
C=C(O)OCC=CC(=O)CS,CC(=O)OCC=CC(=O)CS,-26.7,-27.3,>99
CC(=O)OCC=CC(O)C=S,CC(=O)OCC=CC(=O)CS,-14.6,-15.7,>99
C=C(O)OCC=CC(O)=CS,CC(=O)OCC=CC(=O)CS,-30.2,-31.5,>99
Cc1ncc(C(=O)OC(CS)CN=O)cc1CCO,Cc1ncc(C(=O)OC(C=NO)CS)cc1CCO,-14.8,-14.1,>99
C=C1N=CC(C(=O)OC(CS)CN=O)C=C1CCO,Cc1ncc(C(=O)OC(C=NO)CS)cc1CCO,-46.5,-46.3,>99
C=c1ncc(=C(O)OC(CS)CN=O)cc1CCO,Cc1ncc(C(=O)OC(C=NO)CS)cc1CCO,-57.9,-57.9,>99
C=c1ncc(=C(O)OC(C=NO)CS)cc1CCO,Cc1ncc(C(=O)OC(C=NO)CS)cc1CCO,-42.3,-43.1,>99
COCN=C(O)c1cccc(OC)c1,COCNC(=O)c1cccc(OC)c1,-11.1,-11.5,>99